Electron affinities of radicals (calculated, isolated molecules, 298.15 K, machine-learned potential, ±0.5 kcal/mol)

radical	anion	electron affinity (kcal/mol)
C#Cc1ncccc1[S]	C#Cc1ncccc1[S-]	63.5
[C]#Cc1ncccc1S	[C-]#Cc1ncccc1S	85.0